## Proton affinities (calculated, gas phase, 298.15 K, ±0.02 eV)

### COC(=O)C1=CC(c2ccccc2)C1

ion formed	atom	proton affinity (eV)
COC(=[OH+])C1=CC(c2ccccc2)C1	O	8.849
C[OH+]C(=O)C1=CC(c2ccccc2)C1	O	7.954

### C=CCC=CSCC=C

ion formed	atom	proton affinity (eV)
C=CCC=C[SH+]CC=C	S	8.849

### CC(C)CNC(=O)C(C=O)CC1CC1

ion formed	atom	proton affinity (eV)
CC(C)CNC(=[OH+])C(C=O)CC1CC1	O	9.587

### Nc1noc(B(O)O)n1

ion formed	atom	proton affinity (eV)
Nc1noc(B(O)O)[nH+]1	N	9.262
Nc1nc(B(O)O)o[nH+]1	N	9.207
[NH3+]c1noc(B(O)O)n1	N	8.589

### CCNS(=O)(=O)c1cccc(C(C)(C)C)c1

ion formed	atom	proton affinity (eV)
CCNS(=O)(=[OH+])c1cccc(C(C)(C)C)c1	O	8.777

### CC(C)c1cnc(Br)cn1

ion formed	atom	proton affinity (eV)
CC(C)c1cnc(Br)c[nH+]1	N	9.189
CC(C)c1c[nH+]c(Br)cn1	N	9.114

### COC1CC(C#N)CO1

ion formed	atom	proton affinity (eV)
C[OH+]C1CC(C#N)CO1	O	8.494
COC1CC(C#[NH+])CO1	N	8.415

### CC(C)(C)N1CCC(CN)CC1=O

ion formed	atom	proton affinity (eV)
CC(C)(C)N1CCC(C[NH3+])CC1=O	N	9.923
CC(C)(C)N1CCC(CN)CC1=[OH+]	O	9.845

### Nc1ccc2ccc(Br)cc2n1

ion formed	atom	proton affinity (eV)
Nc1ccc2ccc(Br)cc2[nH+]1	N	9.919
[NH3+]c1ccc2ccc(Br)cc2n1	N	8.991

### N=C(N)CS

ion formed	atom	proton affinity (eV)
NC(=[NH2+])CS	N	10.034

### CC(=O)NC1(CCc2ccccc2)CCCC(O)c2oncc2C1

ion formed	atom	proton affinity (eV)
CC(=[OH+])NC1(CCc2ccccc2)CCCC(O)c2oncc2C1	O	9.535
CC(=O)NC1(CCc2ccccc2)CCCC(O)c2o[nH+]cc2C1	N	9.436

### CC(=O)COC(=O)CN(C)C

ion formed	atom	proton affinity (eV)
CC(=O)COC(=O)C[NH+](C)C	N	10.125